Computed geometry (gas phase, Å, at the energy minimum)

C=C[C@@H](N)C[C@H](C=C)C(F)(F)F, C8H12F3N

24
C8H12F3N
H 1.485 -1.363 3.090
C 0.851 1.209 -2.121
H -1.272 0.380 1.370
C -0.994 -0.505 0.796
C 0.664 -0.826 2.639
H 2.028 1.218 -3.869
N 0.459 1.950 0.135
H 0.526 -2.094 0.978
H -0.478 -0.992 -1.240
F -2.635 -1.677 2.026
C 0.630 0.763 -0.709
H 0.283 0.038 3.169
H 0.075 1.841 -2.540
H 1.490 0.155 -0.404
H 1.218 2.598 -0.038
H 0.527 1.693 1.112
F -3.260 -0.767 0.179
C -2.234 -1.375 0.787
H -1.459 0.465 -1.066
F -2.029 -2.535 0.145
C 1.916 0.880 -2.849
H 2.704 0.260 -2.440
C 0.132 -1.220 1.484
C -0.630 -0.097 -0.635

Rotational constants (GHz): 1.402, 0.529, 0.461

C=CC(C=C)C[C@@H](N)C=C, C9H15N

25
C9H15N
N 1.697 -0.375 1.399
C -1.131 2.160 -0.690
H -1.509 2.631 0.211
C -1.602 2.553 -1.873
C 0.229 0.324 -1.707
H 1.592 -0.242 -3.214
C 0.408 -0.959 1.013
C -0.450 -3.037 2.106
H -2.350 3.329 -1.940
H 2.143 0.040 0.591
H 0.819 1.595 -0.118
H -1.248 2.119 -2.797
C -0.091 1.093 -0.463
H -0.842 -3.564 2.964
H -0.758 0.755 1.555
H 0.496 -1.631 0.151
H -0.340 -3.597 1.186
H 2.226 0.948 -1.952
H -0.574 -0.285 -2.110
C 1.411 0.340 -2.322
H -1.521 -0.294 0.360
C -0.120 -1.749 2.170
C -0.571 0.158 0.659
H -0.228 -1.201 3.101
H 2.314 -1.110 1.721

Rotational constants (GHz): 2.135, 0.705, 0.624

C=C[C@@H](CC#N)C[C@@H](N)C=C, C9H14N2

25
C9H14N2
H -0.081 2.049 2.132
H -2.340 -1.241 1.749
C 0.005 1.257 0.250
H 0.168 2.447 -1.592
H 0.395 0.014 -1.469
H 1.476 3.537 0.956
C -2.533 -1.349 0.690
H 0.249 -3.437 0.145
N 0.633 -2.757 -2.901
H 1.634 -0.047 -0.228
H 1.725 -2.480 0.031
C 0.457 2.454 -0.546
C 0.666 -2.679 -1.748
C -1.533 -1.390 -0.189
C 0.684 -2.538 -0.290
N 0.352 1.262 1.666
H 1.456 4.295 -0.725
C 0.551 -0.020 -0.388
C -0.084 -1.291 0.182
H -0.001 -1.254 1.268
C 1.167 3.479 -0.079
H -1.751 -1.489 -1.249
H -1.086 1.213 0.192
H 1.354 1.379 1.772
H -3.563 -1.416 0.373

Rotational constants (GHz): 1.525, 0.632, 0.522

C=C[C@@H](CC#N)C[C@H](N)C=C, C9H14N2

25
C9H14N2
H 0.835 -1.901 -3.040
N -0.241 2.866 0.128
H -0.219 1.251 -1.285
C 0.419 -1.742 -2.056
C 0.597 -0.846 0.279
C -2.656 0.534 -0.806
H -0.577 -2.119 -1.866
H 2.505 -1.235 1.243
C 1.102 -1.100 -1.110
H 0.701 3.172 -0.082
C -0.405 1.453 -0.223
H 1.592 1.052 0.453
H 1.517 -2.671 1.005
C -1.815 1.053 0.087
N 0.579 -1.410 3.724
H 0.346 0.795 1.666
C 0.587 0.646 0.611
H -0.420 -1.235 0.357
H -2.352 0.373 -1.832
H -2.132 1.218 1.112
H -3.666 0.258 -0.536
H -0.870 3.436 -0.421
C 1.482 -1.616 1.275
C 0.992 -1.507 2.648
H 2.098 -0.725 -1.332

Rotational constants (GHz): 1.181, 0.753, 0.599

C=C[C@@H](CCO)C[C@H](N)C=C, C9H17NO

28
C9H17NO
H -0.822 1.918 -0.881
H 0.281 -0.011 -1.916
C -1.523 1.890 1.148
H -3.167 -2.153 -0.150
H 1.025 -0.648 0.947
H 2.555 1.155 0.494
H 4.317 -1.651 -1.312
H -2.326 1.426 1.722
C 2.402 -1.283 -0.524
N 1.684 1.055 -0.015
H 2.165 -2.340 -0.454
C -1.314 -0.155 -0.463
H 0.034 -1.606 -1.242
H -2.532 1.611 -0.682
C -2.614 -1.912 0.749
C -1.546 1.364 -0.281
C -1.688 -0.954 0.754
H 3.873 0.124 -1.092
H -1.161 -0.721 1.672
H -1.725 2.966 1.120
C 0.084 -0.547 -0.981
H 0.404 1.671 1.189
C 1.303 -0.357 -0.070
H -2.846 -2.478 1.641
O -0.320 1.630 1.838
H -1.988 -0.478 -1.261
C 3.590 -0.916 -1.000
H 1.856 1.402 -0.951

Rotational constants (GHz): 1.472, 0.724, 0.571